Calculated positions (Å), a molecule relaxed and distorted. Atoms in the order of the SMILES, hydrogens last

CC#C/C=C\[C@H](O)CC#N

Relaxed:
19
positions
C 2.625 -2.023 -1.013
C 1.660 -1.585 -0.011
C 0.868 -1.227 0.830
C -0.074 -0.807 1.815
C -0.817 0.301 1.692
C -0.753 1.211 0.508
O -1.297 2.453 0.909
C -1.549 0.610 -0.664
C -1.521 1.523 -1.805
N -1.465 2.305 -2.656
H 3.642 -1.856 -0.663
H 2.492 -1.476 -1.946
H 2.507 -3.085 -1.219
H -0.183 -1.430 2.693
H -1.523 0.575 2.464
H 0.287 1.326 0.189
H -1.202 3.078 0.184
H -1.115 -0.346 -0.950
H -2.582 0.453 -0.357

1.230 eV higher:
19
positions
C 2.625 -2.023 -1.013
C 1.660 -1.585 -0.011
C 0.868 -1.227 0.830
C -0.052 -0.683 1.640
C -0.817 0.301 1.692
C -0.753 1.211 0.508
O -1.297 2.453 0.909
C -1.549 0.610 -0.664
C -1.521 1.523 -1.805
N -1.465 2.305 -2.656
H 3.642 -1.856 -0.663
H 2.492 -1.476 -1.946
H 2.507 -3.085 -1.219
H -0.183 -1.430 2.693
H -1.523 0.575 2.464
H 0.287 1.326 0.189
H -1.202 3.078 0.184
H -1.115 -0.346 -0.950
H -2.582 0.453 -0.357